Reaction energies (calculated, gas phase, 298.15 K, from a machine-learned potential, ±4 kJ/mol):

| reaction | ΔH (kJ/mol) | ΔG (kJ/mol) |
| --- | --- | --- |
| N#CCC=Cc1cccc(Cc2ccccc2)c1 + hydrogen bromide, Br → N#CCC(Br)Cc1cccc(Cc2ccccc2)c1 | -64.5 | -16.1 |
| N#CCC=Cc1cccc(Cc2ccccc2)c1 + hydrogen chloride, Cl → N#CCCC(Cl)c1cccc(Cc2ccccc2)c1 | -56.0 | -8.8 |
| N#CCC=Cc1cccc(Cc2ccccc2)c1 + nitric acid, O[N+](=O)[O-] → N#CCC=Cc1cccc(Cc2ccccc2[N+](=O)[O-])c1 + water, O | -119.6 | -110.7 |
| N#CCC=Cc1cccc(Cc2ccccc2)c1 + hydrogen chloride, Cl → N#CCC(Cl)Cc1cccc(Cc2ccccc2)c1 | -61.8 | -13.0 |
| CSC(=O)C(=O)C(F)(F)F + chlorine, ClCl → O=C(SCCl)C(=O)C(F)(F)F + hydrogen chloride, Cl | -99.3 | -95.9 |
| CSC(=O)C(=O)C(F)(F)F + methane, C → CSC(C)=O + O=CC(F)(F)F | -0.2 | -14.3 |
| CSC(=O)C(=O)C(F)(F)F + methylamine, CN → CN=C(C(=O)SC)C(F)(F)F + water, O | -25.3 | -20.5 |
| CSC(=O)C(=O)C(F)(F)F + hydroxylamine, NO → CSC(=O)C(=NO)C(F)(F)F + water, O | -51.4 | -43.8 |
| COC(=O)CC(=O)Nc1cccc(C=O)c1 + methanol, CO → COC(=O)CC(=O)Nc1cccc(C(O)OC)c1 | -33.6 | 19.9 |
| COC(=O)CC(=O)Nc1cccc(C=O)c1 + hydroxylamine, NO → COC(=O)CC(=O)Nc1cccc(C=NO)c1 + water, O | -51.0 | -46.2 |
| COC(=O)CC(=O)Nc1cccc(C=O)c1 + methylamine, CN → CN=Cc1cccc(NC(=O)CC(=O)OC)c1 + water, O | -21.1 | -15.5 |
| COC(=O)CC(=O)Nc1cccc(C=O)c1 + water, O → COC(=O)CC(=O)O + Nc1cccc(C=O)c1 | 20.4 | 12.3 |